Calculated conformers (gas phase, atoms numbered as in the SMILES, hydrogens last, ±0.1 kcal/mol):

CN(C)C[C@@H](O)[C@@H](O)C1CC1

conformer: shape | relative energy (kcal/mol)
1: C1-N2-C4-C5 87°; N2-C4-C5-O6 -68°; C4-C5-O6-H21 98°; C4-C5-C7-O8 -69°; C5-C7-O8-H23 49°; hydrogen bond O6-H···O8 2.20 Å; hydrogen bond O8-H···N2 1.92 Å | 0.00
2: C1-N2-C4-C5 76°; N2-C4-C5-O6 51°; C4-C5-O6-H21 -33°; C4-C5-C7-O8 -179°; C5-C7-O8-H23 49°; hydrogen bond O6-H···N2 2.15 Å; hydrogen bond O8-H···O6 2.23 Å | 0.54
3: C1-N2-C4-C5 74°; N2-C4-C5-O6 52°; C4-C5-O6-H21 -33°; C4-C5-C7-O8 -174°; C5-C7-O8-H23 40°; hydrogen bond O6-H···N2 2.16 Å; hydrogen bond O8-H···O6 2.11 Å | 1.82
4: C1-N2-C4-C5 75°; N2-C4-C5-O6 50°; C4-C5-O6-H21 -30°; C4-C5-C7-O8 -48°; C5-C7-O8-H23 178°; hydrogen bond O6-H···N2 2.14 Å | 2.47
5: C1-N2-C4-C5 137°; N2-C4-C5-O6 -52°; C4-C5-O6-H21 41°; C4-C5-C7-O8 50°; C5-C7-O8-H23 159°; hydrogen bond O6-H···N2 2.16 Å | 2.68

CN(C)C[C@@H](O)[C@H](O)C1CC1

1: C1-N2-C4-C5 -162°; N2-C4-C5-O6 46°; C4-C5-O6-H21 -27°; C4-C5-C7-O8 -64°; C5-C7-O8-H23 -48°; hydrogen bond O6-H···N2 2.08 Å; hydrogen bond O8-H···O6 2.22 Å | 0.00
2: C1-N2-C4-C5 -162°; N2-C4-C5-O6 47°; C4-C5-O6-H21 -30°; C4-C5-C7-O8 -174°; C5-C7-O8-H23 46°; hydrogen bond O6-H···N2 2.10 Å; hydrogen bond O8-H···O6 2.18 Å | 0.21
3: C1-N2-C4-C5 133°; N2-C4-C5-O6 -42°; C4-C5-O6-H21 36°; C4-C5-C7-O8 -171°; C5-C7-O8-H23 39°; hydrogen bond O6-H···N2 2.04 Å; hydrogen bond O8-H···O6 2.09 Å | 2.84
4: C1-N2-C4-C5 -158°; N2-C4-C5-O6 52°; C4-C5-O6-H21 -34°; C4-C5-C7-O8 68°; C5-C7-O8-H23 74°; hydrogen bond O6-H···N2 2.15 Å | 3.18
5: C1-N2-C4-C5 162°; N2-C4-C5-O6 -178°; C4-C5-O6-H21 -172°; C4-C5-C7-O8 73°; C5-C7-O8-H23 -56°; hydrogen bond O8-H···N2 2.00 Å | 3.78